# Computed electron affinities of radicals (gas phase, 298.15 K, ±0.7 kcal/mol)

radical	anion	electron affinity (kcal/mol)
CNC([N]O)[Si](C)(C)c1cc(C)cc(NC(=O)C2CCCC2)c1	CNC([N-]O)[Si](C)(C)c1cc(C)cc(NC(=O)C2CCCC2)c1	23.1
C[N]C(NO)[Si](C)(C)c1cc(C)cc(NC(=O)C2CCCC2)c1	C[N-]C(NO)[Si](C)(C)c1cc(C)cc(NC(=O)C2CCCC2)c1	34.9
CNC(NO)[Si](C)(C)c1cc(C)cc(NC(=O)[C]2CCCC2)c1	CNC(NO)[Si](C)(C)c1cc(C)cc(NC(=O)[C-]2CCCC2)c1	38.2
C[N]C(O)(CN)Cc1ccnnc1	C[N-]C(O)(CN)Cc1ccnnc1	41.5
CN[C](Nc1nnco1)C(=O)Nc1cnnn1C[Si](C)(C)C	CN[C-](Nc1nnco1)C(=O)Nc1cnnn1C[Si](C)(C)C	51.6
CNC([O])(CN)Cc1ccnnc1	CNC([O-])(CN)Cc1ccnnc1	66.8
CNC(NO)[Si](C)(C)c1cc(C)cc([N]C(=O)C2CCCC2)c1	CNC(NO)[Si](C)(C)c1cc(C)cc([N-]C(=O)C2CCCC2)c1	68.2
CNC([N]c1nnco1)C(=O)Nc1cnnn1C[Si](C)(C)C	CNC([N-]c1nnco1)C(=O)Nc1cnnn1C[Si](C)(C)C	76.9
CNC(Nc1nnco1)C(=O)[N]c1cnnn1C[Si](C)(C)C	CNC(Nc1nnco1)C(=O)[N-]c1cnnn1C[Si](C)(C)C	82.1